# Enthalpies of isomers of C4H7BrO3S, computed (isolated molecules, 298.15 K, machine-learned potential, ±0.8 kJ/mol)

{"isomer": "CS(=O)(=O)/C=C/[C@@H](O)Br", "delta_h_relative_to_the_lowest_isomer_listed_kj_per_mol": 0.0}
{"isomer": "CS(=O)(=O)/C=C\\[C@@H](O)Br", "delta_h_relative_to_the_lowest_isomer_listed_kj_per_mol": 3.8}